## Calculated vibrations (isolated molecules, harmonic)

### CN(C)[C@@H](CO)CP(C)C, C7H18NOP

Frequencies (harmonic, cm-1): 63, 74, 83, 144, 147, 201, 212, 218, 233, 237, 268, 283, 288, 359, 379, 426, 469, 521, 562, 637, 695, 699, 724, 796, 837, 850, 892, 914, 944, 971, 1002, 1029, 1071, 1091, 1114, 1129, 1168, 1208, 1229, 1241, 1298, 1306, 1311, 1327, 1339, 1367, 1386, 1442, 1450, 1462, 1470, 1471, 1476, 1479, 1492, 1499, 1503, 1513, 1521, 1545, 2910, 2948, 2955, 3018, 3020, 3022, 3026, 3069, 3081, 3092, 3094, 3105, 3108, 3121, 3137, 3140, 3145, 3678
Zero-point energy: 6.803 eV
Entropy at 298.15 K (vibrations below 60 cm^-1 counted as 60): 467.8 J/(mol K)
Rotational constants (GHz): 1.674, 0.792, 0.621

### COC(=O)[C@@H]1[C@@H]2OCCC[C@@H]2[C@H](NN)CC[C@@H]1[N+](=O)[O-], C12H21N3O5

Frequencies (harmonic, cm-1): 50, 67, 74, 86, 102, 111, 121, 133, 158, 176, 191, 202, 216, 222, 243, 264, 291, 302, 339, 355, 356, 373, 427, 440, 483, 485, 542, 564, 607, 617, 646, 669, 709, 752, 793, 833, 841, 859, 872, 884, 897, 915, 926, 944, 948, 962, 987, 1019, 1048, 1059, 1069, 1092, 1103, 1125, 1134, 1142, 1164, 1172, 1186, 1198, 1217, 1219, 1228, 1235, 1256, 1267, 1294, 1296, 1307, 1322, 1337, 1341, 1351, 1352, 1370, 1378, 1390, 1395, 1401, 1402, 1411, 1415, 1421, 1439, 1476, 1478, 1486, 1494, 1496, 1505, 1509, 1518, 1521, 1616, 1681, 1804, 2883, 3008, 3025, 3032, 3037, 3041, 3041, 3044, 3059, 3067, 3089, 3101, 3105, 3110, 3111, 3118, 3152, 3181, 3414, 3527, 3559
Zero-point energy: 9.539 eV
Entropy at 298.15 K (vibrations below 60 cm^-1 counted as 60): 582.9 J/(mol K)
Rotational constants (GHz): 0.511, 0.259, 0.249

### COC(=O)[C@@H]1[C@@H]2OCCC[C@@H]2[C@H](NN)CC[C@H]1[N+](=O)[O-], C12H21N3O5

Frequencies (harmonic, cm-1): 37, 47, 64, 73, 82, 103, 129, 156, 162, 167, 178, 186, 212, 240, 261, 274, 301, 313, 320, 343, 362, 383, 393, 413, 457, 500, 522, 562, 573, 611, 697, 724, 732, 755, 794, 795, 844, 855, 878, 888, 896, 923, 930, 937, 955, 973, 1004, 1029, 1045, 1064, 1075, 1082, 1094, 1123, 1137, 1160, 1164, 1177, 1186, 1198, 1215, 1217, 1223, 1236, 1252, 1275, 1284, 1301, 1310, 1319, 1329, 1347, 1357, 1367, 1373, 1381, 1388, 1389, 1392, 1411, 1420, 1424, 1427, 1432, 1480, 1484, 1488, 1495, 1496, 1500, 1509, 1511, 1522, 1611, 1680, 1802, 2892, 2974, 2984, 3008, 3024, 3025, 3050, 3061, 3067, 3096, 3097, 3098, 3114, 3118, 3134, 3151, 3163, 3183, 3426, 3516, 3576
Zero-point energy: 9.543 eV
Entropy at 298.15 K (vibrations below 60 cm^-1 counted as 60): 588.6 J/(mol K)
Rotational constants (GHz): 0.467, 0.271, 0.215